**Bond strengths (calculated, gas phase, 298.15 K, from a machine-learned potential, ±2 kJ/mol)**

**NN1CCC(Cl)CC1**

bond  radicals formed         bond dissociation enthalpy (kJ/mol)
N-N   [NH2] + ClC1CC[N]CC1    268.9
N-H   [NH]N1CCC(Cl)CC1 + [H]  341.7
C-Cl  NN1CC[CH]CC1 + [Cl]     359.2
C-H   NN1[CH]CC(Cl)CC1 + [H]  387.7
C-H   NN1CC[C](Cl)CC1 + [H]   404.4
C-H   NN1C[CH]C(Cl)CC1 + [H]  415.4

**N#Cc1cncc(Cc2ccccc2)c1**

bond  radicals formed                  bond dissociation enthalpy (kJ/mol)
C-H   N#Cc1cncc([CH]c2ccccc2)c1 + [H]  348.4
C-C   [CH2]c1cncc(C#N)c1 + [c]1ccccc1  381.9
C-C   N#Cc1c[c]cnc1 + [CH2]c1ccccc1    386.5
C-H   N#Cc1cn[c]c(Cc2ccccc2)c1 + [H]   448.8
C-H   N#Cc1[c]ncc(Cc2ccccc2)c1 + [H]   454.9
C-H   N#Cc1cncc(Cc2[c]cccc2)c1 + [H]   471.6
C-H   N#Cc1cncc(Cc2c[c]ccc2)c1 + [H]   472.0
C-H   N#Cc1cncc(Cc2cc[c]cc2)c1 + [H]   473.4
C-H   N#Cc1[c]c(Cc2ccccc2)cnc1 + [H]   477.6
C-C   [C]#N + [c]1cncc(Cc2ccccc2)c1    555.8

**CC(N)(C#N)c1ccco1**

bond  radicals formed              bond dissociation enthalpy (kJ/mol)
C-C   [CH3] + N#C[C](N)c1ccco1     265.9
C-N   C[C](C#N)c1ccco1 + [NH2]     266.2
C-C   C[C](N)C#N + [c]1ccco1       388.6
C-C   C[C](N)c1ccco1 + [C]#N       399.8
N-H   CC([NH])(C#N)c1ccco1 + [H]   430.8
C-H   [CH2]C(N)(C#N)c1ccco1 + [H]  436.9
C-H   CC(N)(C#N)c1c[c]co1 + [H]    502.4
C-H   CC(N)(C#N)c1cc[c]o1 + [H]    503.2
C-H   CC(N)(C#N)c1[c]cco1 + [H]    503.4

**C=CCC(O)C(C)=O**

bond  radicals formed           bond dissociation enthalpy (kJ/mol)
C-C   [CH2]C=C + CC(=O)[CH]O    242.3
C-H   C=CC[C](O)C(C)=O + [H]    334.3
C-C   C=CC[CH]O + C[C]=O        339.7
C-H   C=C[CH]C(O)C(C)=O + [H]   363.2
C-C   C=CCC(O)[C]=O + [CH3]     367.9
C-O   C=CC[CH]C(C)=O + [OH]     376.9
C-H   [CH2]C(=O)C(O)CC=C + [H]  406.2
C-C   [CH]=C + [CH2]C(O)C(C)=O  424.8
O-H   C=CCC([O])C(C)=O + [H]    450.8
C-H   C=[C]CC(O)C(C)=O + [H]    454.7
C-H   [CH]=CCC(O)C(C)=O + [H]   463.4

**O=C1CC(F)CN1O**

bond  radicals formed         bond dissociation enthalpy (kJ/mol)
N-O   O=C1CC(F)C[N]1 + [OH]   289.3
O-H   [O]N1CC(F)CC1=O + [H]   334.5
C-H   O=C1CC(F)[CH]N1O + [H]  385.7
C-H   O=C1[CH]C(F)CN1O + [H]  403.7
C-H   O=C1C[C](F)CN1O + [H]   419.6
C-F   O=C1C[CH]CN1O + [F]     468.4

**FCc1cc(-c2cccs2)no1**

bond  radicals formed               bond dissociation enthalpy (kJ/mol)
C-H   F[CH]c1cc(-c2cccs2)no1 + [H]  369.6
C-F   [F] + [CH2]c1cc(-c2cccs2)no1  404.6
C-C   [CH2]F + [c]1cc(-c2cccs2)no1  459.1
C-H   FCc1cc(-c2[c]ccs2)no1 + [H]   483.9
C-H   FCc1cc(-c2c[c]cs2)no1 + [H]   484.8
C-H   FCc1cc(-c2cc[c]s2)no1 + [H]   492.6
C-H   FCc1[c]c(-c2cccs2)no1 + [H]   511.5
C-C   FCc1c[c]no1 + [c]1cccs1       536.5

**CCc1cocc1S**

bond  radicals formed        bond dissociation enthalpy (kJ/mol)
S-H   CCc1cocc1[S] + [H]     317.1
C-C   [CH3] + [CH2]c1cocc1S  322.6
C-H   C[CH]c1cocc1S + [H]    363.0
C-S   CCc1[c]coc1 + [SH]     389.9
C-H   [CH2]Cc1cocc1S + [H]   418.5
C-C   [CH2]C + Sc1[c]coc1    459.1
C-H   CCc1[c]occ1S + [H]     494.0
C-H   CCc1co[c]c1S + [H]     503.9

**C=CCOC(=O)NCC(C)(C)C**

bond  radicals formed                 bond dissociation enthalpy (kJ/mol)
C-O   [CH2]C=C + CC(C)(C)CNC([O])=O   308.0
C-C   [CH2]NC(=O)OCC=C + C[C](C)C     343.8
C-H   C=C[CH]OC(=O)NCC(C)(C)C + [H]   345.9
C-C   C=CCOC(=O)NC[C](C)C + [CH3]     369.5
C-H   C=CCOC(=O)N[CH]C(C)(C)C + [H]   399.1
C-N   C=CCOC([NH])=O + [CH2]C(C)(C)C  410.1
C-C   [CH]=C + [CH2]OC(=O)NCC(C)(C)C  415.2
C-O   C=CC[O] + CC(C)(C)CN[C]=O       416.2
C-N   C=CCO[C]=O + CC(C)(C)C[NH]      426.0
C-H   [CH2]C(C)(C)CNC(=O)OCC=C + [H]  427.1
N-H   C=CCOC(=O)[N]CC(C)(C)C + [H]    449.3
C-H   C=[C]COC(=O)NCC(C)(C)C + [H]    456.9
C-H   [CH]=CCOC(=O)NCC(C)(C)C + [H]   465.1